**Calculated enthalpies of isomers (gas phase, 298.15 K)**

C7H7NO4 (±0.2 kcal/mol)

isomer                                  relative enthalpy (kcal/mol)
O=C[C@@H]1C(=O)NC(=O)[C@H]1[C@@H]1CO1   0.0
O=C[C@@H]1C(=O)NC(=O)[C@H]1[C@H]1CO1    0.8
O=C[C@@H]1C(=O)NC(=O)[C@@H]1[C@@H]1CO1  3.5
O=C[C@@H]1C(=O)NC(=O)[C@@H]1[C@H]1CO1   4.5

C13H18N2O (±0.3 kcal/mol)

isomer                             relative enthalpy (kcal/mol)
C=C[C@@H](O/C=C/N(C)C)c1ccc(N)cc1  0.0
C=C[C@@H](O/C=C\N(C)C)c1ccc(N)cc1  0.9

C15H15NS (±0.7 kcal/mol)

isomer                             relative enthalpy (kcal/mol)
C(=N\[C@@H]1CCCS1)/c1ccc2ccccc2c1  0.0
Cc1ccc(CC(=S)c2ccc(N)cc2)cc1       2.0

C12H11N3 (±0.7 kcal/mol)

isomer                         relative enthalpy (kcal/mol)
N#CCc1ccc(-c2ccc(N)cc2)[nH]1   0.0
C=Cc1ccnc(-c2ccc(N)cc2)n1      2.2
Cc1ccc(-c2cc(CC#N)n[nH]2)cc1   7.2
CN(C)c1ccc2ccc(C#N)nc2c1       9.0
C=C(C)c1nccc(-c2ccncc2)n1      9.1
N#CCc1cc(Cc2ccccc2)[nH]n1      11.0
c1c[nH]c(Cc2ccc3n[nH]cc3c2)c1  12.4
c1c[nH]c(Cn2cc3ccncc3c2)c1     15.0
C#C[C@@H](C)c1ccc2cnc(C)nc2n1  30.7
CCc1ncc(C#Cc2cc[nH]c2)cn1      37.4
CC#Cc1cc(-c2ccc(N)cc2)[nH]n1   37.5
C#CCc1cc(-c2ccc(N)cc2)[nH]n1   42.1

C10H9FN2O2 (±0.7 kcal/mol)

isomer                             relative enthalpy (kcal/mol)
N#C[C@@](O)(CC(N)=O)c1ccc(F)cc1    0.0
N#C[C@@](O)(Cc1ccc(F)cc1)C(N)=O    1.2
O=[N+]([O-])c1ccc(/C=C/C=N/CF)cc1  86.5
O=[N+]([O-])c1ccc(/N=C/C=C/CF)cc1  92.1

C7H12O3 (±0.2 kcal/mol)

isomer                     relative enthalpy (kcal/mol)
COC(=O)[C@@H]1C[C@H]1CCO   0.0
COC(=O)[C@@H]1C[C@@H]1CCO  0.2

C7H13BO4 (±0.5 kcal/mol)

isomer                              relative enthalpy (kcal/mol)
COC(=O)[C@@H]1CCC[C@H]1B(O)O        0.0
CC(=O)[C@@H]1C[C@H](O)C[C@H]1B(O)O  4.6
O=C(O)[C@@H](CC1CCC1)B(O)O          8.4
CC(C)(C)C(=O)CC(=O)B(O)O            11.0
COC[C@@H]1CC[C@@H](B(O)O)C1=O       14.8

C11H14BrFN4 (±0.3 kcal/mol)

isomer                                 relative enthalpy (kcal/mol)
C[C@@H](c1nccc(CN)c1CNC#N)[C@@H](F)Br  0.0
C[C@@H](c1nccc(CN)c1CNC#N)[C@H](F)Br   0.1